Tautomers, computed (gas phase, 298.15 K, from a machine-learned potential, ±0.02 eV)

tautomer A                    tautomer B                    ΔH (A to B) (eV)  ΔG (A to B) (eV)  B at equilibrium (%)
CS(=O)(=O)c1cccc(CC=CO)c1     CS(=O)(=O)c1cccc(CCC=O)c1     -0.393            -0.392            >99
CC(=O)Oc1c[nH]nn1             CC(=O)Oc1cnn[nH]1             0.088             0.090             3
C=C(O)Oc1cn[nH]n1             CC(=O)Oc1cnn[nH]1             -0.879            -0.908            >99
CC(=O)Oc1cn[nH]n1             CC(=O)Oc1cnn[nH]1             0.200             0.201             <1
C=C(O)Oc1cnn[nH]1             CC(=O)Oc1cnn[nH]1             -1.205            -1.216            >99
C=C(O)c1cc(F)ccn1             CC(=O)c1cc(F)ccn1             -0.357            -0.390            >99
COC(O)=CC(O)=Nc1cccnn1        COC(=O)CC(=O)Nc1cccnn1        -0.613            -0.668            >99
COC(O)=CC(=O)Nc1cccnn1        COC(=O)CC(=O)Nc1cccnn1        -0.589            -0.624            >99
COC(O)=CC(=O)N=c1cccn[nH]1    COC(=O)CC(=O)Nc1cccnn1        -0.629            -0.699            >99
COC(=O)C=C(O)N=c1cccn[nH]1    COC(=O)CC(=O)Nc1cccnn1        -0.482            -0.529            >99
C#CCN=C(O)C(CBr)=[N+]([O-])O  C#CCNC(=O)C(CBr)[N+](=O)[O-]  -0.785            -0.818            >99
C#CCNC(O)=C(CBr)[N+](=O)[O-]  C#CCNC(=O)C(CBr)[N+](=O)[O-]  -0.253            -0.294            >99
C#CCN=C(O)C(CBr)[N+](=O)[O-]  C#CCNC(=O)C(CBr)[N+](=O)[O-]  -0.600            -0.622            >99
C#CCNC(=O)C(CBr)=[N+]([O-])O  C#CCNC(=O)C(CBr)[N+](=O)[O-]  -0.264            -0.280            >99
CC=C1NC(OC)=CO1               CCc1nc(OC)co1                 -1.136            -1.139            >99